Enthalpies of isomers (computed, isolated molecules, 298.15 K):

**C7H11NO2S (±0.2 kcal/mol)**

isomer	relative enthalpy (kcal/mol)
CS(=O)(=O)[C@H]1C=C[C@H](N)C=C1	0.0
CS(=O)(=O)[C@H]1C=C[C@@H](N)C=C1	0.4

**C12H17F4N3O3 (±0.3 kcal/mol)**

isomer	relative enthalpy (kcal/mol)
CN(C)[C@@H]1C[C@](C)(/C(O)=N/O)[C@@H](OC(F)(F)F)[C@@H](C#N)[C@H]1F	0.0
CN(C)[C@@H]1C[C@@](C)(/C(O)=N\O)[C@H](OC(F)(F)F)[C@@H](C#N)[C@@H]1F	6.0
CN(C)[C@@H]1C[C@@](C)(/C(O)=N\O)[C@H](OC(F)(F)F)[C@H](C#N)[C@@H]1F	7.0
CN(C)[C@@H]1C[C@@](C)(/C(O)=N\O)[C@@H](OC(F)(F)F)[C@H](C#N)[C@H]1F	8.0

**C8H15NO3 (±0.5 kcal/mol)**

isomer	relative enthalpy (kcal/mol)
CC(=O)NCC(=O)[C@@H](O)C(C)C	0.0
CC(=O)CCC(=O)[C@@H](O)N(C)C	19.9

**C11H16O (±0.2 kcal/mol)**

isomer	relative enthalpy (kcal/mol)
CC(C)(C)/C=C/C=C/C=C/C=O	0.0
CC(C)(C)/C=C/C=C\C=C\C=O	1.6
CC(C)(C)/C=C/C=C/C=C\C=O	2.7
CC(C)(C)/C=C/C=C\C=C/C=O	4.5

**C10H18O2 (±0.2 kcal/mol)**

isomer	relative enthalpy (kcal/mol)
CC(=O)O[C@@H]1CCC[C@H]1C(C)C	0.0
CC(=O)O[C@@H]1CCC[C@@H]1C(C)C	0.2

**C11H10N4O2S (±0.8 kcal/mol)**

isomer	relative enthalpy (kcal/mol)
NC(=O)O[C@@H](c1nccnn1)c1ccccc1S	0.0
C[C@@H]1Oc2ccccc2[C@H]1NC(=O)c1nnsn1	0.3
COC(=O)c1nccc(/C=C/c2nnsn2)c1C	14.9

**C6H12N2S (±0.19 kcal/mol)**

isomer	relative enthalpy (kcal/mol)
C=C[C@@H](CN)N/C=C\S	0.0
C=C[C@@H](CN)N/C=C/S	1.2

**C7H5ClFNO (±0.5 kcal/mol)**

isomer	relative enthalpy (kcal/mol)
CC(=O)c1cc(Cl)c(F)cn1	0.0
O/N=C/c1cc(F)ccc1Cl	31.2